## Conformers of C[C@@H](CCCl)OC(=O)CC1CCC1 (calculated, isolated molecules, atoms numbered as in the SMILES, hydrogens last, machine-learned potential, ±0.1 kcal/mol)

conformer,shape,ΔE (kcal/mol)
1,C1-C2-C3-C4 178°; C2-C3-C4-Cl5 62°; C1-C2-O6-C7 82°; C2-O6-C7-O8 -2°; O6-C7-C9-C10 -101°,0.00
2,C1-C2-C3-C4 180°; C2-C3-C4-Cl5 65°; C1-C2-O6-C7 80°; C2-O6-C7-O8 -1°; O6-C7-C9-C10 -176°,0.11
3,C1-C2-C3-C4 179°; C2-C3-C4-Cl5 64°; C1-C2-O6-C7 80°; C2-O6-C7-O8 -1°; O6-C7-C9-C10 -177°,0.82
4,C1-C2-C3-C4 179°; C2-C3-C4-Cl5 64°; C1-C2-O6-C7 81°; C2-O6-C7-O8 1°; O6-C7-C9-C10 77°,1.01
5,C1-C2-C3-C4 -59°; C2-C3-C4-Cl5 -60°; C1-C2-O6-C7 82°; C2-O6-C7-O8 0°; O6-C7-C9-C10 177°,1.26